**Electron affinities of radicals (computed, gas phase, 298.15 K, ±0.5 kcal/mol)**

radical: anion; electron affinity (kcal/mol)
- C#Cc1cc([NH])cc(Br)c1: C#Cc1cc([NH-])cc(Br)c1; 51.8
- [C]#Cc1cc(N)cc(Br)c1: [C-]#Cc1cc(N)cc(Br)c1; 77.5